# Binding of pairs of molecules, computed (gas phase, best geometry found, against the relaxed molecules far apart, from a machine-learned potential, ±0.1 kcal/mol)

pair	binding energy (kcal/mol)	closest contact
ethane (CC) with hydrogen ([H][H])	0.4	H···H 2.66 Å
C[C@@H](S)C#N with dimethylamine (CNC)	6.1	H···N 2.27 Å
C#CCC(C)=N with chloroform (ClC(Cl)Cl)	5.8	N···H 2.13 Å
ethanol (CCO) with ethylene glycol (OCCO)	6.6	O···H 1.87 Å
CCCN(C)C with water (O)	7.9	N···H 1.89 Å
C[SiH2]NC(C)=O with methyl formate (COC=O)	5.6	O···H 2.35 Å
C=C(C)P(C)C with acetylene (C#C)	2.7	H···H 2.75 Å
N#C/C=C/N with ammonia (N)	7.1	H···N 2.05 Å
C=CN(C)CC with methyl formate (COC=O)	4.5	H···H 2.53 Å
BrN1C=CCC1 with methane (C)	1.7	N···H 2.65 Å
dimethylamine (CNC) with carbon disulfide (S=C=S)	2.9	N···S 3.14 Å
N-methylacetamide (CNC(C)=O) with benzonitrile (N#Cc1ccccc1)	7.6	O···H 2.19 Å